Distorted molecules: calculated positions (Å), relaxed positions (Å), forces (eV/Å, ±0.009) and work on the way back, half of force times distance (eV); atoms in the order of the SMILES, hydrogens last

**C#CC[C@@H](O)CC(=O)COC(F)(F)F**

atom x y z x0 y0 z0 Fx Fy Fz work
C1 2.212 -1.350 2.787 2.210 -1.387 2.823 -2.733 -3.531 17.346 0.380
C2 2.328 -1.136 1.734 2.472 -1.128 1.676 4.320 2.394 -19.178 0.877
C3 2.870 -0.987 0.323 2.760 -0.780 0.287 -9.263 4.521 5.110 0.885
C4 1.940 0.531 -0.053 1.910 0.384 -0.208 -2.014 -17.925 -13.396 2.386
O5 2.358 0.614 -1.455 2.345 0.649 -1.527 -1.321 4.235 0.035 0.081
C6 0.475 0.080 -0.342 0.429 0.045 -0.172 1.640 5.038 10.502 0.767
C7 -0.482 1.090 -0.700 -0.423 1.175 -0.672 5.705 7.353 -1.902 0.454
O8 0.162 2.307 -1.158 0.030 2.221 -1.088 -4.311 -5.941 2.168 0.616
C9 -1.905 0.880 -0.799 -1.929 1.002 -0.707 -1.056 4.557 9.906 0.746
O10 -2.376 -0.085 0.201 -2.298 -0.158 0.041 1.125 -2.099 -2.564 0.326
C11 -3.600 -0.770 -0.112 -3.565 -0.563 -0.141 2.006 11.337 -2.783 1.249
F12 -3.814 -1.614 0.711 -3.785 -1.594 0.649 -1.133 -4.718 2.231 -0.133
F13 -3.790 -0.898 -1.429 -3.799 -0.938 -1.402 0.435 -2.274 0.804 0.054
F14 -4.405 0.374 0.115 -4.450 0.394 0.148 -1.631 -1.461 0.312 0.027
H15 1.999 -1.656 3.760 1.994 -1.625 3.834 -0.066 0.022 0.827 0.031
H16 2.439 -1.595 -0.334 2.587 -1.641 -0.360 -0.864 -2.575 -2.668 0.030
H17 3.753 -0.651 0.332 3.809 -0.503 0.182 6.889 1.729 -0.438 0.354
H18 2.075 1.234 0.417 2.091 1.252 0.434 2.494 12.826 9.014 0.212
H19 1.701 1.433 -1.676 1.903 1.459 -1.799 2.279 -2.266 -0.102 0.207
H20 0.166 -0.634 -0.874 0.224 -0.833 -0.793 -0.783 -6.701 -4.169 0.475
H21 0.238 -0.218 0.825 0.107 -0.218 0.838 -0.568 0.222 -2.465 0.021
H22 -2.402 2.058 -0.421 -2.395 1.892 -0.290 1.348 -3.411 -1.218 0.208
H23 -2.079 0.856 -1.723 -2.228 0.894 -1.751 -2.495 -1.333 -7.374 0.264

Sum of the work: 10.518 eV. Energy above the relaxed shape: 10.594 eV

**COC(=O)c1cccnc1C**

atom x y z x0 y0 z0 Fx Fy Fz work
C1 0.021 -1.885 -2.867 0.022 -1.899 -2.856 -0.387 -0.140 0.614 0.004
O2 -0.122 -1.587 -1.460 -0.116 -1.586 -1.467 0.027 0.265 -0.664 0.003
C3 0.120 -0.289 -1.187 0.118 -0.294 -1.168 -0.602 -0.933 1.934 0.021
O4 0.410 0.521 -1.997 0.408 0.523 -2.007 0.528 1.165 -1.660 0.009
C5 -0.038 0.003 0.266 -0.022 -0.028 0.288 -0.065 -1.063 0.822 0.025
C6 -0.247 -1.071 1.176 -0.252 -1.086 1.166 0.035 -1.249 -2.881 0.024
C7 -0.394 -0.848 2.482 -0.366 -0.832 2.521 -0.183 0.293 3.351 0.065
C8 -0.287 0.500 2.937 -0.246 0.483 2.945 0.031 -1.120 0.089 0.011
N9 -0.042 1.512 2.140 -0.033 1.510 2.122 -0.067 0.230 -0.785 0.007
C10 0.068 1.274 0.805 0.081 1.277 0.808 0.592 0.951 -0.250 0.005
C11 0.376 2.495 -0.044 0.318 2.493 -0.037 -3.257 0.531 1.205 0.098
H12 -0.666 -1.307 -3.472 -0.671 -1.308 -3.447 -0.027 0.259 0.042 0.000
H13 1.034 -1.705 -3.167 1.036 -1.699 -3.189 0.433 0.095 -0.249 0.003
H14 -0.235 -2.923 -2.943 -0.209 -2.956 -2.938 0.026 -0.455 -0.083 0.008
H15 -0.295 -2.101 0.751 -0.337 -2.089 0.778 0.031 0.997 0.489 0.012
H16 -0.539 -1.676 3.239 -0.539 -1.627 3.231 0.129 1.092 -1.098 0.031
H17 -0.351 0.745 3.992 -0.326 0.732 3.995 -0.096 -0.148 -0.044 0.000
H18 0.313 3.383 0.618 0.293 3.363 0.613 0.349 -0.569 -0.416 0.003
H19 -0.436 2.607 -0.803 -0.435 2.586 -0.816 0.644 -0.067 0.457 -0.002
H20 1.261 2.427 -0.570 1.279 2.435 -0.544 1.857 -0.135 -0.873 0.005

Sum of the work: 0.331 eV. Energy above the relaxed shape: 0.329 eV

**C#C/C=C/C=C\C=C/CC#N**

atom x y z x0 y0 z0 Fx Fy Fz work
C1 3.568 3.639 -1.875 3.566 3.622 -1.793 0.148 0.118 0.085 0.002
C2 2.849 2.691 -2.016 2.831 2.671 -1.916 -1.429 -1.320 0.792 0.066
C3 1.942 1.554 -2.028 1.978 1.550 -2.092 5.959 3.441 -9.177 0.394
C4 1.288 1.027 -1.131 1.255 1.003 -1.093 -3.337 -0.888 8.114 0.220
C5 0.488 -0.080 -1.377 0.399 -0.140 -1.306 -3.914 -3.214 4.850 0.443
C6 -0.335 -0.760 -0.409 -0.366 -0.753 -0.375 3.048 3.852 0.434 -0.026
C7 -0.439 -0.342 1.038 -0.475 -0.355 1.014 -0.816 -0.840 -1.717 0.041
C8 -1.230 -0.905 1.958 -1.209 -0.966 1.958 -0.528 -2.420 -1.426 0.068
C9 -2.059 -2.238 1.740 -2.036 -2.207 1.764 2.361 2.102 3.819 0.106
C10 -3.425 -1.949 1.975 -3.458 -1.949 2.010 -3.615 0.226 0.914 0.076
N11 -4.556 -1.748 2.222 -4.577 -1.736 2.211 1.988 -0.240 -0.506 -0.020
H12 4.201 4.437 -1.645 4.209 4.460 -1.678 0.458 0.587 -0.080 0.010
H13 1.958 1.054 -3.076 1.918 1.128 -3.088 -0.272 0.803 1.746 0.025
H14 1.306 1.497 -0.069 1.327 1.439 -0.105 -0.096 -0.992 -1.890 0.062
H15 0.330 -0.544 -2.277 0.380 -0.534 -2.315 0.404 -0.422 -2.569 0.057
H16 -0.896 -1.564 -0.748 -0.949 -1.603 -0.704 -0.928 -1.334 -0.496 0.040
H17 0.026 0.553 1.361 0.077 0.522 1.323 0.730 0.660 -0.017 0.009
H18 -1.259 -0.577 2.954 -1.223 -0.550 2.956 -0.061 0.685 1.045 0.009
H19 -1.660 -2.953 2.517 -1.717 -2.981 2.467 -0.639 0.517 -0.838 0.032
H20 -1.925 -2.626 0.822 -1.930 -2.619 0.764 0.539 -1.319 -3.081 0.083

Sum of the work: 1.695 eV. Energy above the relaxed shape: 1.669 eV

**[O-]/[O+]=C\c1ccco1**

atom x y z x0 y0 z0 Fx Fy Fz work
O1 -1.721 -1.148 1.744 -1.830 -1.265 1.744 -1.296 -1.374 1.324 0.151
O2 -1.926 0.084 2.197 -1.820 0.067 2.012 3.182 0.401 -4.448 0.577
C3 -1.014 0.878 1.124 -1.037 0.791 1.307 -13.098 7.585 14.920 1.186
C4 -0.275 0.299 0.440 -0.198 0.306 0.285 11.599 -4.144 -12.465 1.398
C5 0.055 -0.763 -0.321 0.066 -0.927 -0.265 -2.572 -9.376 2.252 0.818
C6 1.147 -0.662 -1.146 1.031 -0.702 -1.280 0.632 -1.810 -3.124 0.209
C7 1.339 0.667 -1.231 1.285 0.636 -1.277 1.409 -0.334 -1.177 -0.006
O8 0.609 1.314 -0.368 0.554 1.270 -0.339 -0.508 2.353 1.515 -0.016
H9 -1.111 1.779 1.694 -1.069 1.841 1.559 0.725 0.994 -1.213 0.128
H10 -0.495 -1.891 -0.016 -0.395 -1.843 0.050 1.761 3.627 -1.135 0.138
H11 1.577 -1.381 -1.967 1.480 -1.432 -1.930 -1.072 1.228 2.252 0.062
H12 1.998 1.055 -2.041 1.935 1.257 -1.865 -0.763 0.851 1.302 0.225

Sum of the work: 4.869 eV. Energy above the relaxed shape: 5.413 eV

**O=C(CCO)O/N=C\CF**

atom x y z x0 y0 z0 Fx Fy Fz work
O1 -0.354 -0.325 2.051 -0.326 -0.257 2.044 -0.081 -0.073 0.530 -0.005
C2 -0.419 -0.197 0.880 -0.343 -0.149 0.849 2.136 0.287 -2.121 0.121
C3 -1.607 0.012 -0.029 -1.581 0.029 0.016 0.120 5.590 4.505 0.150
C4 -2.839 0.140 0.948 -2.819 0.020 0.897 -0.919 -8.853 -4.344 0.633
O5 -2.798 1.057 1.804 -2.835 1.097 1.811 1.084 5.920 4.975 0.116
O6 0.892 -0.217 0.168 0.871 -0.182 0.216 -2.331 0.204 1.950 0.075
N7 0.788 0.080 -1.198 0.785 -0.060 -1.194 -3.670 -0.238 1.688 0.026
C8 1.927 0.052 -1.620 1.967 -0.064 -1.668 3.883 -1.002 -3.702 0.225
C9 3.145 -0.230 -0.868 3.226 -0.178 -0.871 2.463 8.422 -1.830 0.321
F10 4.292 -0.131 -1.710 4.299 -0.145 -1.738 -1.124 -0.637 0.176 -0.002
H11 -1.426 1.050 -0.508 -1.501 0.969 -0.530 -0.368 -1.884 0.317 0.087
H12 -1.615 -0.748 -0.653 -1.621 -0.760 -0.734 -0.472 -3.286 -3.361 0.157
H13 -3.781 0.093 0.321 -3.700 0.135 0.270 0.905 0.974 0.625 0.041
H14 -2.988 -0.976 1.470 -2.896 -0.936 1.420 0.727 2.113 -1.034 0.102
H15 -1.975 1.111 2.368 -2.128 0.927 2.440 -1.443 -0.659 -1.197 0.128
H16 2.060 0.031 -2.713 2.038 0.022 -2.744 -0.160 0.662 0.450 -0.008
H17 3.376 0.629 -0.112 3.314 0.650 -0.167 -0.916 -1.179 -1.136 0.047
H18 3.204 -0.996 -0.316 3.249 -1.113 -0.315 0.166 -6.359 3.510 0.377

Sum of the work: 2.590 eV. Energy above the relaxed shape: 2.476 eV